Calculated positions (Å) and forces (eV/Å, ±0.009), a distorted molecule. Atoms in the order of the SMILES, hydrogens last

N#CC[C@H](C#N)CC=O

Energy above the relaxed shape: 0.59 eV

{"atoms": ["N", "C", "C", "C", "C", "N", "C", "C", "O", "H", "H", "H", "H", "H", "H"],
 "positions": [[0.58, -0.68, 2.93], [0.15, 0.12, 2.04], [-0.3, 1.0, 0.96], [-0.71, 0.2, -0.29], [-1.95, -0.55, -0.04], [-2.93, -1.14, 0.16], [0.38, -0.77, -0.77], [1.59, -0.05, -1.3], [1.67, 1.15, -1.4], [-1.14, 1.59, 1.31], [0.5, 1.67, 0.69], [-0.91, 0.92, -1.08], [0.68, -1.44, 0.04], [0.0, -1.4, -1.57], [2.43, -0.7, -1.6]],
 "forces": [[-3.03, 5.66, -6.37], [3.03, -5.62, 6.38], [-0.01, -0.04, 0.01], [-0.03, -0.01, -0.06], [-0.06, -0.03, 0.02], [0.06, 0.04, -0.02], [0.01, -0.02, -0.02], [0.0, 0.03, 0.0], [-0.01, -0.01, 0.0], [-0.01, 0.0, 0.01], [0.04, 0.01, 0.0], [0.01, 0.0, 0.02], [0.0, 0.0, 0.01], [0.0, 0.01, 0.01], [0.0, -0.01, 0.0]]}

Bond to hydrogen, length, relaxed length, force on H away from its neighbour:
C3–H10 1.08 1.08 0.01
C3–H11 1.08 1.08 0.04
C4–H12 1.09 1.09 -0.02
C7–H13 1.09 1.09 0.01
C7–H14 1.09 1.09 -0.01
C8–H15 1.10 1.10 0.01